## Deprotonation enthalpies of COc1ccc(C(CBr)C(=O)O)cc1, computed (isolated molecules, 298.15 K, ±2 kJ/mol)

ion formed,atom,deprotonation enthalpy (kJ/mol)
COc1ccc(C(CBr)C(=O)[O-])cc1,O,1398.1